**Calculated bond dissociation enthalpy by substituent (gas phase, 298.15 K, ±0.5 kcal/mol)**

substituent: molecule, product, bond dissociation enthalpy (kcal/mol)
- bromo: CCCBr, C[CH]CBr + [H], 95.6
- methylsulfonyl: CCCS(C)(=O)=O, C[CH]CS(C)(=O)=O + [H], 97.1
- methylthio: CCCSC, C[CH]CSC + [H], 97.2
- mercapto: CCCS, C[CH]CS + [H], 97.6
- chloro: CCCCl, C[CH]CCl + [H], 97.7
- tert-butyl: CCCC(C)(C)C, C[CH]CC(C)(C)C + [H], 98.2
- isopropyl: CCCC(C)C, C[CH]CC(C)C + [H], 98.2
- dimethylamino: CCCN(C)C, C[CH]CN(C)C + [H], 98.3
- H: CCC, C[CH]C + [H], 98.4
- methyl: CCCC, C[CH]CC + [H], 98.7
- cyclopropyl: CCCC1CC1, C[CH]CC1CC1 + [H], 98.7
- carbamoyl: CCCC(N)=O, C[CH]CC(N)=O + [H], 98.8
- formyl: CCCC=O, C[CH]CC=O + [H], 98.8
- acetyl: CCCC(C)=O, C[CH]CC(C)=O + [H], 98.9
- hydroxy: CCCO, C[CH]CO + [H], 99.0
- vinyl: C=CCCC, C=CC[CH]C + [H], 99.0
- carboxy: CCCC(=O)O, C[CH]CC(=O)O + [H], 99.1
- phenyl: CCCc1ccccc1, C[CH]Cc1ccccc1 + [H], 99.1
- amino: CCCN, C[CH]CN + [H], 99.1
- methoxycarbonyl: CCCC(=O)OC, C[CH]CC(=O)OC + [H], 99.2
- nitro: CCC[N+](=O)[O-], C[CH]C[N+](=O)[O-] + [H], 99.2
- acetamido: CCCNC(C)=O, C[CH]CNC(C)=O + [H], 99.2
- trifluoromethyl: CCCC(F)(F)F, C[CH]CC(F)(F)F + [H], 99.5
- acetoxy: CCCOC(C)=O, C[CH]COC(C)=O + [H], 99.5
- fluoro: CCCF, C[CH]CF + [H], 99.7
- ethynyl: C#CCCC, C#CC[CH]C + [H], 99.7
- methoxy: CCCOC, C[CH]COC + [H], 99.7
- cyano: CCCC#N, C[CH]CC#N + [H], 100.2

- acetamido: CC(=O)NCS(C)(=O)=O, [CH2]S(=O)(=O)CNC(C)=O + [H], 104.2
- methoxymethyl: COCCS(C)(=O)=O, [CH2]S(=O)(=O)CCOC + [H], 104.4
- benzyl: CS(=O)(=O)CCc1ccccc1, [CH2]S(=O)(=O)CCc1ccccc1 + [H], 104.4
- amino: CS(=O)(=O)CN, [CH2]S(=O)(=O)CN + [H], 104.4
- 2-oxopropyl: CC(=O)CCS(C)(=O)=O, [CH2]S(=O)(=O)CCC(C)=O + [H], 104.5
- hydroxymethyl: CS(=O)(=O)CCO, [CH2]S(=O)(=O)CCO + [H], 104.5
- oxiranyl: CS(=O)(=O)CC1CO1, [CH2]S(=O)(=O)CC1CO1 + [H], 104.5
- dimethylamino: CN(C)CS(C)(=O)=O, [CH2]S(=O)(=O)CN(C)C + [H], 104.5
- cyclobutyl: CS(=O)(=O)CC1CCC1, [CH2]S(=O)(=O)CC1CCC1 + [H], 104.5
- trimethylsilyl: C[Si](C)(C)CS(C)(=O)=O, [CH2]S(=O)(=O)C[Si](C)(C)C + [H], 104.5
- propargyl: C#CCCS(C)(=O)=O, C#CCCS([CH2])(=O)=O + [H], 104.6
- isopropenyl: C=C(C)CS(C)(=O)=O, [CH2]S(=O)(=O)CC(=C)C + [H], 104.6
- ethyl: CCCS(C)(=O)=O, [CH2]S(=O)(=O)CCC + [H], 104.6
- methyl: CCS(C)(=O)=O, [CH2]S(=O)(=O)CC + [H], 104.6
- tert-butyl: CC(C)(C)CS(C)(=O)=O, [CH2]S(=O)(=O)CC(C)(C)C + [H], 104.6
- 4-methylphenyl: Cc1ccc(CS(C)(=O)=O)cc1, [CH2]S(=O)(=O)Cc1ccc(C)cc1 + [H], 104.6
- H: CS(C)(=O)=O, [CH2]S(C)(=O)=O + [H], 104.6
- acetyl: CC(=O)CS(C)(=O)=O, [CH2]S(=O)(=O)CC(C)=O + [H], 104.6
- methoxycarbonyl: COC(=O)CS(C)(=O)=O, [CH2]S(=O)(=O)CC(=O)OC + [H], 104.6
- mercapto: CS(=O)(=O)CS, [CH2]S(=O)(=O)CS + [H], 104.7
- 4-fluorophenyl: CS(=O)(=O)Cc1ccc(F)cc1, [CH2]S(=O)(=O)Cc1ccc(F)cc1 + [H], 104.7
- aminomethyl: CS(=O)(=O)CCN, [CH2]S(=O)(=O)CCN + [H], 104.7
- 4-pyridyl: CS(=O)(=O)Cc1ccncc1, [CH2]S(=O)(=O)Cc1ccncc1 + [H], 104.7
- 4-(trifluoromethyl)phenyl: CS(=O)(=O)Cc1ccc(C(F)(F)F)cc1, [CH2]S(=O)(=O)Cc1ccc(C(F)(F)F)cc1 + [H], 104.7
- 4-methoxyphenyl: COc1ccc(CS(C)(=O)=O)cc1, [CH2]S(=O)(=O)Cc1ccc(OC)cc1 + [H], 104.7
- difluoromethyl: CS(=O)(=O)CC(F)F, [CH2]S(=O)(=O)CC(F)F + [H], 104.8
- 2-hydroxyethyl: CS(=O)(=O)CCCO, [CH2]S(=O)(=O)CCCO + [H], 104.8
- cyanomethyl: CS(=O)(=O)CCC#N, [CH2]S(=O)(=O)CCC#N + [H], 104.9
- methylthio: CSCS(C)(=O)=O, [CH2]S(=O)(=O)CSC + [H], 104.9
- chloro: CS(=O)(=O)CCl, [CH2]S(=O)(=O)CCl + [H], 104.9
- carbamoyl: CS(=O)(=O)CC(N)=O, [CH2]S(=O)(=O)CC(N)=O + [H], 104.9
- phenoxy: CS(=O)(=O)COc1ccccc1, [CH2]S(=O)(=O)COc1ccccc1 + [H], 104.9
- 2-furyl: CS(=O)(=O)Cc1ccco1, [CH2]S(=O)(=O)Cc1ccco1 + [H], 104.9
- dimethylphosphino: CP(C)CS(C)(=O)=O, [CH2]S(=O)(=O)CP(C)C + [H], 105.0
- 4-cyanophenyl: CS(=O)(=O)Cc1ccc(C#N)cc1, [CH2]S(=O)(=O)Cc1ccc(C#N)cc1 + [H], 105.0
- trifluoromethyl: CS(=O)(=O)CC(F)(F)F, [CH2]S(=O)(=O)CC(F)(F)F + [H], 105.1
- fluoromethyl: CS(=O)(=O)CCF, [CH2]S(=O)(=O)CCF + [H], 105.1
- nitro: CS(=O)(=O)C[N+](=O)[O-], [CH2]S(=O)(=O)C[N+](=O)[O-] + [H], 105.1
- methoxy: COCS(C)(=O)=O, [CH2]S(=O)(=O)COC + [H], 105.1
- fluoro: CS(=O)(=O)CF, [CH2]S(=O)(=O)CF + [H], 105.2

- vinyl: C=CCC(C=O)C(=C)C, C=C[CH]C(C=O)C(=C)C + [H], 85.7
- 4-cyanophenyl: C=C(C)C(C=O)Cc1ccc(C#N)cc1, C=C(C)C([CH]c1ccc(C#N)cc1)C=O + [H], 87.5
- amino: C=C(C)C(C=O)CN, C=C(C)C([CH]N)C=O + [H], 92.0
- chloro: C=C(C)C(C=O)CCl, C=C(C)C([CH]Cl)C=O + [H], 97.7
- H: C=C(C)C(C)C=O, [CH2]C(C=O)C(=C)C + [H], 101.9
- difluoromethyl: C=C(C)C(C=O)CC(F)F, C=C(C)C([CH]C(F)F)C=O + [H], 102.1